## Proton affinities of OCN=CCF, computed (isolated molecules, 298.15 K, ±1.8 kJ/mol)

| ion formed | atom | proton affinity (kJ/mol) |
| --- | --- | --- |
| OC[NH+]=CCF | N | 912 |
| [OH2+]CN=CCF | O | 790 |